## Geometry of C#C[C@@]12[C@@H](CC[C@H]1/C=N/c1nnc[nH]1)C[C@H]2NC(=O)c1nnc[nH]1, C15H16N8O, calculated (isolated molecules, Å, at the energy minimum)

Rotational constants (GHz): 0.335, 0.217, 0.156

40
C#C[C@@]12[C@@H](CC[C@H]1/C=N/c1nnc[nH]1)C[C@H]2NC(=O)c1nnc[nH]1
H -1.2406 3.9010 0.9881
N 4.9065 0.8708 0.5617
H 0.6245 5.5515 0.2040
H -2.4449 -3.3613 -0.5592
N 0.9705 4.0713 -1.2780
N 0.3472 2.8634 -1.5211
C -1.9906 -2.8292 1.5392
H -0.5962 0.7766 -1.9803
C 1.1335 -0.8139 0.7516
C -1.7612 -0.7897 -1.2120
H -0.8798 -0.3872 1.1857
H -2.6994 -2.2571 2.1389
C 0.0867 -2.5649 -1.2200
C -0.5922 2.7267 -0.6218
H 1.9200 -1.5699 0.7749
H 5.1074 2.6026 -0.6462
H -0.4076 -2.1093 2.8990
H -3.1171 -0.5632 0.5033
C 2.7501 0.7503 0.4314
C -0.5479 -2.4021 1.8598
N 3.1293 1.8429 -0.2828
N -1.3222 0.5847 -1.3040
C -1.4716 1.5548 -0.3829
N -0.6225 3.7999 0.2005
N 1.4041 0.4210 0.5656
H -1.8889 -1.1529 -2.2306
C 0.3709 4.6067 -0.2415
H -3.8987 -1.3579 -0.8765
C 0.8749 -3.1901 -1.8865
C -2.1744 -2.5018 0.0494
O -2.2177 1.5653 0.5858
C 4.4836 1.8627 -0.1782
C -0.8702 -1.8008 -0.4397
H 1.5738 -3.7396 -2.4675
C -0.2858 -1.2517 0.8868
H 2.5269 2.4607 -0.8066
N 3.7926 0.1548 0.9558
H 0.1436 -3.2198 1.6442
H -2.1554 -3.8834 1.7534
C -2.9614 -1.2219 -0.3439